# Computed acidities of CCC(=O)COC(C)=O (isolated molecules, 298.15 K, ±0.5 kcal/mol)

ion formed: atom, deprotonation enthalpy (kcal/mol)
C[CH-]C(=O)COC(C)=O: C, 360.2
CCC(=O)[CH-]OC(C)=O: C, 360.2
[CH2-]C(=O)OCC(=O)CC: C, 362.6